**Calculated geometry of C=CC[C@H](C=C)S/C=C/C, C9H14S (gas phase, Å, at the energy minimum)**

24
C9H14S
H 0.3618 -3.3899 -0.7921
C -0.6822 1.9458 0.2785
H -1.4179 3.3693 2.3562
H 0.8831 -0.4716 0.2455
S -0.2210 1.1042 -1.1878
H -1.9295 -1.3427 -0.6511
C -1.3006 -1.4111 1.3513
H -1.3794 1.4281 0.9286
C -0.2756 3.1877 0.5533
H -0.1304 -1.4860 -2.4441
H 0.0819 4.3061 2.3446
C 1.1098 -2.7531 -1.2510
C 0.1158 -0.5661 -0.5243
H 2.6419 -4.1846 -1.0403
H 1.4918 -0.8635 -2.1560
H 0.4287 3.6697 -0.1156
C -0.7562 3.9692 1.7340
C 0.6597 -1.3956 -1.6925
H -1.3009 4.8597 1.4180
H -2.2267 -1.8251 1.7233
C 2.3591 -3.1980 -1.3775
C -1.1282 -1.1511 0.0556
H 3.1298 -2.5845 -1.8259
H -0.5146 -1.2168 2.0694

Rotational constants (GHz): 2.077, 0.509, 0.456